Calculated geometry (gas phase, Å, at the energy minimum)

33
C13H12F3N3O2
H -0.707 -3.414 0.023
C -2.259 0.584 -0.873
C 1.206 -2.785 -0.154
C 2.109 -0.844 1.218
C -2.663 0.151 0.476
H 2.722 1.233 3.636
O -3.679 -0.492 0.620
C -2.790 0.337 -2.102
C 0.199 2.420 -2.682
H -2.041 1.031 -4.112
F 1.348 1.848 -2.307
H 0.302 -4.148 1.051
C 1.036 -1.522 0.657
C 2.926 1.130 2.572
H -3.669 -0.252 -2.292
N -0.213 -1.067 0.793
H -1.752 1.653 1.708
C -0.978 1.595 -2.303
C -1.948 0.999 -3.042
H 3.119 -1.213 1.111
O -1.144 1.363 -0.985
C 1.845 0.323 1.926
C -1.778 0.567 1.629
H 1.149 -2.507 -1.209
C -0.367 0.064 1.481
N 0.594 0.782 2.057
H 3.902 0.672 2.435
N 0.218 -3.821 0.097
H 2.938 2.131 2.144
F 0.232 2.580 -4.005
H 2.203 -3.190 0.012
F 0.165 3.629 -2.119
H -2.224 0.164 2.538

Structure: Cc1cc(CN)nc(CC(=O)c2ccc(C(F)(F)F)o2)n1

26
C9H12N4O
H 0.037 -1.111 4.514
H 0.033 1.270 3.574
H 1.483 -1.043 1.267
H -0.392 -2.379 2.678
N -1.835 1.144 -2.589
C -0.292 0.303 -1.226
C -0.647 -0.761 1.296
C 0.390 1.225 -3.509
C -1.758 -0.299 0.631
H 0.881 0.337 -3.901
H 2.543 0.944 -1.337
H -0.210 1.681 -4.289
H 2.963 -0.532 -0.474
H 1.139 1.934 -3.164
C 2.240 -0.087 -1.154
N -0.516 0.879 -2.439
H -1.809 -1.357 2.987
H 2.298 -0.621 -2.102
C -0.761 -1.350 2.675
H -2.742 -0.333 1.074
C 0.637 -0.682 0.695
C 0.863 -0.158 -0.561
N 0.078 -0.625 3.626
N -2.474 0.766 -1.531
O -0.583 0.618 3.914
C -1.564 0.235 -0.652

Structure: Cc1cc(CNO)cc2nnn(C)c12

35
C12H14N4O4S
H -4.112 -0.255 1.464
C -0.075 -0.512 0.278
O 1.971 1.564 -1.719
C 4.665 1.529 -0.752
C 1.619 1.060 -0.669
H -0.270 2.581 -2.574
C -0.636 2.775 -1.569
C 3.856 1.040 0.285
H 6.617 1.064 1.543
C -3.921 -0.408 0.400
C -0.856 1.488 -0.829
N 2.491 0.789 0.347
O -4.350 -1.694 -0.001
N 5.918 1.578 -0.296
C -1.384 -0.912 0.526
C -2.462 -0.115 0.118
H 0.728 -1.155 0.611
H -1.567 3.335 -1.629
H -4.517 0.314 -0.156
H 4.401 1.829 -1.746
H -1.851 -4.600 0.516
C -2.156 1.068 -0.551
H -2.976 1.699 -0.872
O -0.315 -2.736 2.026
C -1.727 -3.627 0.043
S -1.554 -2.465 1.360
C 0.200 0.678 -0.388
H 0.115 3.392 -1.078
N 4.606 0.797 1.356
H -4.221 -2.263 0.765
H -2.599 -3.360 -0.548
H 2.141 0.454 1.229
H -0.820 -3.606 -0.553
N 5.818 1.138 0.941
O -2.775 -2.462 2.123

Structure: Cc1cc(CO)c(S(C)(=O)=O)cc1C(=O)Nc1cn[nH]n1

31
C12H13FO3S2
H 1.131 2.965 -3.355
C -1.352 0.625 0.124
C 1.909 -0.240 -2.497
C 1.712 2.053 -3.511
C -0.219 0.252 -0.764
H 1.545 1.723 -4.535
H -0.317 2.175 -1.671
H -2.932 0.500 5.189
F 0.098 -1.945 0.077
C 0.207 1.228 -1.673
S -2.175 1.387 3.086
O 3.106 2.311 -3.428
H -2.147 -1.783 4.963
O -1.957 1.665 0.019
C 1.520 -1.238 -1.616
H 3.300 2.591 -2.531
C 0.453 -0.965 -0.760
O -1.631 -0.295 1.061
H -3.538 0.441 1.355
C -2.703 0.079 1.948
H 2.614 -2.765 -0.576
H -0.956 -1.320 3.726
C -1.938 -1.100 4.141
C -2.048 0.349 4.572
S -3.198 -1.363 2.874
H -1.162 0.667 5.120
C 1.259 0.997 -2.539
H 1.488 -3.377 -1.771
H 2.741 -0.422 -3.166
H 2.997 -2.621 -2.296
C 2.195 -2.575 -1.564

Structure: Cc1cc(CO)cc(C(=O)OC2SCCS2)c1F